**Bond dissociation enthalpies, computed (gas phase, 298.15 K, ±1.8 kJ/mol)**

SC=CCBr:

bond: radicals formed, bond dissociation enthalpy (kJ/mol)
- C-Br: [CH2]C=CS + [Br] (bromine atom), 225.0
- S-H: [S]C=CCBr + [H] (hydrogen atom), 337.7
- C-H: SC=C[CH]Br + [H] (hydrogen atom), 349.7
- C-S: [SH] (sulfanyl radical) + [CH]=CCBr, 366.1
- C-C: [CH]=CS + [CH2]Br, 423.2
- C-H: S[C]=CCBr + [H] (hydrogen atom), 441.2
- C-H: SC=[C]CBr + [H] (hydrogen atom), 452.2

OCCNCBr:

- C-Br: [CH2]NCCO + [Br] (bromine atom), 284.1
- C-C: [CH2]O + [CH2]NCBr, 342.6
- C-N: [NH]CCO + [CH2]Br, 365.3
- C-N: [CH2]CO + [NH]CBr, 373.1
- C-H: OC[CH]NCBr + [H] (hydrogen atom), 387.3
- C-O: [OH] (hydroxyl radical) + [CH2]CNCBr, 398.2
- C-H: O[CH]CNCBr + [H] (hydrogen atom), 404.8
- C-H: OCCN[CH]Br + [H] (hydrogen atom), 405.6
- N-H: OCC[N]CBr + [H] (hydrogen atom), 415.7
- O-H: [O]CCNCBr + [H] (hydrogen atom), 442.7

C=CCCCCCCl:

- C-C: [CH2]C=C (allyl radical) + [CH2]CCCCl, 311.4
- C-H: C=C[CH]CCCCCl + [H] (hydrogen atom), 355.7
- C-Cl: [CH2]CCCCC=C + [Cl] (chlorine atom), 356.2
- C-C: [CH2]CCCC=C + [CH2]Cl, 371.0
- C-C: [CH2]CCC=C + [CH2]CCl, 372.8
- C-C: [CH2]CC=C + [CH2]CCCl, 374.6
- C-H: C=CCCCC[CH]Cl + [H] (hydrogen atom), 407.8
- C-H: C=CCCC[CH]CCl + [H] (hydrogen atom), 409.6
- C-H: C=CC[CH]CCCCl + [H] (hydrogen atom), 414.7
- C-H: C=CCC[CH]CCCl + [H] (hydrogen atom), 414.8
- C-C: [CH]=C (vinyl radical) + [CH2]CCCCCl, 419.5
- C-H: C=[C]CCCCCCl + [H] (hydrogen atom), 450.3
- C-H: [CH]=CCCCCCCl + [H] (hydrogen atom), 465.5